Computed proton affinities (isolated molecules, 298.15 K, ±2 kJ/mol):

COc1nc2ccc(S(C)(=O)=O)cc2[nH]1

ion formed	atom	proton affinity (kJ/mol)
COc1[nH]c2cc(S(C)(=O)=O)ccc2[nH+]1	N	918
COc1nc2ccc(S(C)(=O)=[OH+])cc2[nH]1	O	855
C[OH+]c1nc2ccc(S(C)(=O)=O)cc2[nH]1	O	702

Nc1ccnc(Br)c1

ion formed	atom	proton affinity (kJ/mol)
Nc1cc[nH+]c(Br)c1	N	957
[NH3+]c1ccnc(Br)c1	N	820

CC(C)(C)CNC(=O)CC=O

ion formed	atom	proton affinity (kJ/mol)
CC(C)(C)CNC(=[OH+])CC=O	O	909

COC(=O)c1cccc(P(C)(C)=O)c1

ion formed	atom	proton affinity (kJ/mol)
COC(=O)c1cccc(P(C)(C)=[OH+])c1	O	930
COC(=[OH+])c1cccc(P(C)(C)=O)c1	O	853
C[OH+]C(=O)c1cccc(P(C)(C)=O)c1	O	760

O=C(O)C(Nc1ccco1)C1CCC1

ion formed	atom	proton affinity (kJ/mol)
O=C(O)C([NH2+]c1ccco1)C1CCC1	N	906
OC(=[OH+])C(Nc1ccco1)C1CCC1	O	856

CSc1ccc(Cl)nc1

ion formed	atom	proton affinity (kJ/mol)
CSc1ccc(Cl)[nH+]c1	N	914
C[SH+]c1ccc(Cl)nc1	S	804

N#CC(Cc1ccccc1)CC(F)F

ion formed	atom	proton affinity (kJ/mol)
[NH+]#CC(Cc1ccccc1)CC(F)F	N	815

NC(=O)c1cc(Br)on1

ion formed	atom	proton affinity (kJ/mol)
NC(=[OH+])c1cc(Br)on1	O	844
NC(=O)c1cc(Br)o[nH+]1	N	829

CN(CC1CC1)C(=O)CC1CC1

ion formed	atom	proton affinity (kJ/mol)
CN(CC1CC1)C(=[OH+])CC1CC1	O	949

COc1c[nH]c(C=O)n1

ion formed	atom	proton affinity (kJ/mol)
COc1c[nH]c(C=O)[nH+]1	N	907
COc1c[nH]c(C=[OH+])n1	O	868
C[OH+]c1c[nH]c(C=O)n1	O	763